**Conformers of COC(=O)[C@H]1C[C@H](C(F)(F)F)OC1=O, computed (gas phase, atoms numbered as in the SMILES, hydrogens last, ±0.004 eV)**

conformer: shape | relative energy (eV)
1: C1-O2-C3-O4 -3°; O2-C3-C5-C6 153°; C6-C7-C8-F9 -55° | 0.000
2: C1-O2-C3-O4 -3°; O2-C3-C5-C6 154°; C6-C7-C8-F9 61° | 0.020
3: C1-O2-C3-O4 3°; O2-C3-C5-C6 -56°; C6-C7-C8-F9 -175° | 0.056
4: C1-O2-C3-O4 2°; O2-C3-C5-C6 -57°; C6-C7-C8-F9 61° | 0.071